Conformers, computed (isolated molecules, atoms numbered as in the SMILES, hydrogens last, from a machine-learned potential, ±0.1 kcal/mol)

C=CCC(=O)/C=C(/O)C(F)(F)F

{"conformer": "1", "shape": "C1-C2-C3-C4 118°; C2-C3-C4-O5 111°; C3-C4-C6-C7 -177°; C6-C7-O8-H19 -179°; C6-C7-C9-F10 178°", "delta_e_kcal_per_mol": 0.00}
{"conformer": "2", "shape": "C1-C2-C3-C4 129°; C2-C3-C4-O5 5°; C3-C4-C6-C7 180°; C6-C7-O8-H19 180°; C6-C7-C9-F10 -180°", "delta_e_kcal_per_mol": 0.16}
{"conformer": "3", "shape": "C1-C2-C3-C4 -17°; C2-C3-C4-O5 106°; C3-C4-C6-C7 -175°; C6-C7-O8-H19 -178°; C6-C7-C9-F10 -65°", "delta_e_kcal_per_mol": 0.82}

C=CCC(=O)/C=C(\O)C(F)(F)F

{"conformer": "1", "shape": "C1-C2-C3-C4 118°; C2-C3-C4-O5 117°; C3-C4-C6-C7 -179°; C6-C7-O8-H19 0°; C6-C7-C9-F10 -120°; hydrogen bond O8-H···O5 1.67 Å", "delta_e_kcal_per_mol": 0.00}
{"conformer": "2", "shape": "C1-C2-C3-C4 -113°; C2-C3-C4-O5 114°; C3-C4-C6-C7 179°; C6-C7-O8-H19 0°; C6-C7-C9-F10 121°; hydrogen bond O8-H···O5 1.67 Å", "delta_e_kcal_per_mol": 0.51}
{"conformer": "3", "shape": "C1-C2-C3-C4 126°; C2-C3-C4-O5 46°; C3-C4-C6-C7 180°; C6-C7-O8-H19 0°; C6-C7-C9-F10 119°; hydrogen bond O8-H···O5 1.66 Å", "delta_e_kcal_per_mol": 0.53}

CN[C@@]1(/C=N/O)Oc2[nH]nnc2[C@@H]1P(C)C

{"conformer": "1", "shape": "C1-N2-C3-C4 -164°; N2-C3-C4-N5 -2°; C4-N5-O6-H22 178°; C12-C13-P14-C15 170°", "delta_e_kcal_per_mol": 0.00}
{"conformer": "2", "shape": "C1-N2-C3-C4 -63°; N2-C3-C4-N5 131°; C4-N5-O6-H22 180°; C12-C13-P14-C15 64°", "delta_e_kcal_per_mol": 0.99}
{"conformer": "3", "shape": "C1-N2-C3-C4 -174°; N2-C3-C4-N5 131°; C4-N5-O6-H22 180°; C12-C13-P14-C15 66°", "delta_e_kcal_per_mol": 1.44}
{"conformer": "4", "shape": "C1-N2-C3-C4 -60°; N2-C3-C4-N5 134°; C4-N5-O6-H22 -179°; C12-C13-P14-C15 67°", "delta_e_kcal_per_mol": 2.26}
{"conformer": "5", "shape": "C1-N2-C3-C4 -172°; N2-C3-C4-N5 131°; C4-N5-O6-H22 -178°; C12-C13-P14-C15 67°", "delta_e_kcal_per_mol": 3.16}